**Isomers, computed (isolated molecules, 298.15 K)**

C9H7NO6 (±3 kJ/mol)

isomer,relative enthalpy (kJ/mol)
O=C(O)c1cccc(C(=O)OC[N+](=O)[O-])c1,0.0
O=C(O)COC(=O)c1cccc([N+](=O)[O-])c1,11.0
COC(=O)c1cccc(C(=O)O)c1[N+](=O)[O-],43.5

C8H16N2O3S2 (±1 kJ/mol)

isomer,relative enthalpy (kJ/mol)
N[C@@]12CCCS[C@H]1CO[C@H](S(N)(=O)=O)C2,0.0
N[C@@]12CCCS[C@H]1CO[C@@H](S(N)(=O)=O)C2,6.0
N[C@@]12CCCS[C@@H]1CO[C@H](S(N)(=O)=O)C2,13.6
N[C@@]12CCCS[C@@H]1CO[C@@H](S(N)(=O)=O)C2,17.0

C9H14N2S (±2 kJ/mol)

isomer,relative enthalpy (kJ/mol)
CSc1nccc(C(C)(C)C)n1,0.0
CCc1cnc(CN)c(SC)c1,37.1
CSc1cccc(NCCN)c1,44.9
CN(C)CNc1cccc(S)c1,78.1
CC(C)(C)[C@@H]1CCc2nnsc21,91.9

C13H10F3N5O (±4 kJ/mol)

isomer,relative enthalpy (kJ/mol)
O=C(Nc1c[nH]c(C(F)(F)F)c1)Nc1ccc2cn[nH]c2c1,0.0
FC(F)(F)O[C@@H](Cc1ncc2ccccc2n1)n1cncn1,21.6
FC(F)(F)O[C@@H](Nc1cnn[nH]1)c1nccc2ccccc12,109.4

C8H16OS (±0.8 kJ/mol)

isomer,relative enthalpy (kJ/mol)
CS[C@@H]1CO[C@@H](C(C)C)C1,0.0
CS[C@@H]1CO[C@H](C(C)C)C1,1.0

C17H26Si (±1.2 kJ/mol)

isomer,relative enthalpy (kJ/mol)
C=C[C@H](C[C@H](C=C)[Si](C)(C)C)c1ccc(C)cc1,0.0
C=C[C@@H](C[C@H](C=C)[Si](C)(C)C)c1ccc(C)cc1,3.2